Conformers of CC(C)c1cc(C(=O)O)n[nH]1, calculated (isolated molecules, atoms numbered as in the SMILES, hydrogens last, from a machine-learned potential, ±0.4 kJ/mol)

| conformer | shape | ΔE (kJ/mol) |
| --- | --- | --- |
| 1 | C1-C2-C4-C5 -62°; C5-C6-C7-O8 0°; C6-C7-O9-H20 0°; hydrogen bond O9-H···N10 2.10 Å | 0.00 |
| 2 | C1-C2-C4-C5 -117°; C5-C6-C7-O8 0°; C6-C7-O9-H20 0°; hydrogen bond O9-H···N10 2.10 Å | 0.40 |
| 3 | C1-C2-C4-C5 -61°; C5-C6-C7-O8 0°; C6-C7-O9-H20 -180° | 5.00 |
| 4 | C1-C2-C4-C5 -117°; C5-C6-C7-O8 0°; C6-C7-O9-H20 180° | 5.32 |
| 5 | C1-C2-C4-C5 -62°; C5-C6-C7-O8 -180°; C6-C7-O9-H20 -180° | 8.61 |